**Electron affinities of radicals (computed, isolated molecules, 298.15 K, machine-learned potential, ±0.019 eV)**

| radical | anion | electron affinity (eV) |
| --- | --- | --- |
| C=NC(=O)[CH]COC | C=NC(=O)[CH-]COC | 2.313 |
| C=NC(=O)[CH]Cl | C=NC(=O)[CH-]Cl | 2.353 |